# Proton affinities, calculated (gas phase, 298.15 K, ±2 kJ/mol)

## O=C(O)C1CCC(O)C1

ion formed            atom  proton affinity (kJ/mol)
OC(=[OH+])C1CCC(O)C1  O     886

## O=C(O)C1CCC(S)C1

ion formed             atom  proton affinity (kJ/mol)
OC(=[OH+])C1CCC(S)C1   O     865
O=C(O)C1CCC([SH2+])C1  S     850

## O=C(O)C1CCCC1

ion formed         atom  proton affinity (kJ/mol)
OC(=[OH+])C1CCCC1  O     820